Calculated conformers (isolated molecules, atoms numbered as in the SMILES, hydrogens last, from a machine-learned potential, ±0.1 kcal/mol):

**OCC[C@@]12CCCCC[C@]1(Br)C[C@@H]1CNCOC[C@@H]1[C@@H]2Cl**

conformer: shape | energy above the lowest (kcal/mol)
- 1: H22-O1-C2-C3 -69°; O1-C2-C3-C4 118°; C2-C3-C4-C5 38°; C3 on C4 equatorial; C5 on C4 axial; C9 on C10 equatorial; Br11 on C10 axial; C14 on C13 equatorial; C18 on C19 axial; Cl21 on C20 equatorial | 0.00
- 2: H22-O1-C2-C3 -65°; O1-C2-C3-C4 -172°; C2-C3-C4-C5 31°; C3 on C4 equatorial; C5 on C4 axial; C9 on C10 equatorial; Br11 on C10 axial; C14 on C13 equatorial; C18 on C19 axial; Cl21 on C20 equatorial | 0.25
- 3: H22-O1-C2-C3 -177°; O1-C2-C3-C4 -168°; C2-C3-C4-C5 153°; C3 on C4 equatorial; C5 on C4 axial; C9 on C10 equatorial; Br11 on C10 axial; C14 on C13 equatorial; C18 on C19 axial; Cl21 on C20 equatorial | 1.21
- 4: H22-O1-C2-C3 -73°; O1-C2-C3-C4 111°; C2-C3-C4-C5 160°; C3 on C4 equatorial; C5 on C4 axial; C9 on C10 equatorial; Br11 on C10 axial; C14 on C13 equatorial; C18 on C19 axial; Cl21 on C20 equatorial | 1.43
- 5: H22-O1-C2-C3 -179°; O1-C2-C3-C4 -176°; C2-C3-C4-C5 50° | 1.95

**OCC[C@@]12CCCN[C@@H]1C2**

- 1: H11-O1-C2-C3 62°; O1-C2-C3-C4 176°; C2-C3-C4-C5 65° | 0.00
- 2: H11-O1-C2-C3 -49°; O1-C2-C3-C4 62°; C2-C3-C4-C5 60° | 0.28
- 3: H11-O1-C2-C3 -63°; O1-C2-C3-C4 -177°; C2-C3-C4-C5 -72° | 0.41
- 4: H11-O1-C2-C3 51°; O1-C2-C3-C4 -58°; C2-C3-C4-C5 -61° | 0.71
- 5: H11-O1-C2-C3 -180°; O1-C2-C3-C4 177°; C2-C3-C4-C5 65° | 1.09